**Bond dissociation enthalpies (calculated, gas phase, 298.15 K, from a machine-learned potential, ±0.6 kcal/mol)**

**Clc1cnccc1C1CC1**

| bond | radicals formed | bond dissociation enthalpy (kcal/mol) |
| --- | --- | --- |
| C-C | Clc1[c]ccnc1 + [CH]1CC1 | 114.3 |
| C-H | Clc1cnc[c]c1C1CC1 + hydrogen atom ([H]) | 111.9 |
| C-H | Clc1[c]nccc1C1CC1 + hydrogen atom ([H]) | 108.5 |
| C-H | Clc1cnccc1C1[CH]C1 + hydrogen atom ([H]) | 108.2 |
| C-H | Clc1cn[c]cc1C1CC1 + hydrogen atom ([H]) | 108.1 |
| C-H | Clc1cnccc1[C]1CC1 + hydrogen atom ([H]) | 97.9 |
| C-Cl | chlorine atom ([Cl]) + [c]1cnccc1C1CC1 | 95.4 |

**CC(CN(C)C)c1ccccc1**

| bond | radicals formed | bond dissociation enthalpy (kcal/mol) |
| --- | --- | --- |
| C-H | CC(CN(C)C)c1cc[c]cc1 + hydrogen atom ([H]) | 112.9 |
| C-H | CC(CN(C)C)c1c[c]ccc1 + hydrogen atom ([H]) | 112.4 |
| C-H | CC(CN(C)C)c1[c]cccc1 + hydrogen atom ([H]) | 111.9 |
| C-H | [CH2]C(CN(C)C)c1ccccc1 + hydrogen atom ([H]) | 101.2 |
| C-C | C[CH]CN(C)C + phenyl radical ([c]1ccccc1) | 100.6 |
| C-H | [CH2]N(C)CC(C)c1ccccc1 + hydrogen atom ([H]) | 92.4 |
| C-H | CC([CH]N(C)C)c1ccccc1 + hydrogen atom ([H]) | 91.4 |
| C-H | C[C](CN(C)C)c1ccccc1 + hydrogen atom ([H]) | 86.6 |
| C-N | [CH2]C(C)c1ccccc1 + C[N]C | 79.4 |
| C-N | C[N]CC(C)c1ccccc1 + methyl radical ([CH3]) | 77.7 |
| C-C | methyl radical ([CH3]) + CN(C)C[CH]c1ccccc1 | 77.1 |
| C-C | C[CH]c1ccccc1 + [CH2]N(C)C | 68.0 |

**CC(=O)Oc1ccnc(N)n1**

| bond | radicals formed | bond dissociation enthalpy (kcal/mol) |
| --- | --- | --- |
| C-H | CC(=O)Oc1[c]cnc(N)n1 + hydrogen atom ([H]) | 115.9 |
| C-N | CC(=O)Oc1ccn[c]n1 + amino radical ([NH2]) | 111.8 |
| C-H | CC(=O)Oc1c[c]nc(N)n1 + hydrogen atom ([H]) | 107.3 |
| N-H | CC(=O)Oc1ccnc([NH])n1 + hydrogen atom ([H]) | 104.1 |
| C-H | [CH2]C(=O)Oc1ccnc(N)n1 + hydrogen atom ([H]) | 98.5 |
| C-O | CC([O])=O + Nc1n[c]ccn1 | 97.9 |
| C-C | methyl radical ([CH3]) + Nc1nccc(O[C]=O)n1 | 91.7 |
| C-O | acetyl radical (C[C]=O) + Nc1nccc([O])n1 | 82.6 |

**CC(C)c1nc2ccc(-c3ccccc3)cc2[nH]1**

| bond | radicals formed | bond dissociation enthalpy (kcal/mol) |
| --- | --- | --- |
| C-C | CC(C)c1nc2cc[c]cc2[nH]1 + phenyl radical ([c]1ccccc1) | 118.3 |
| C-H | CC(C)c1nc2[c]cc(-c3ccccc3)cc2[nH]1 + hydrogen atom ([H]) | 114.3 |
| C-H | CC(C)c1nc2ccc(-c3ccccc3)[c]c2[nH]1 + hydrogen atom ([H]) | 113.3 |
| C-H | CC(C)c1nc2ccc(-c3cc[c]cc3)cc2[nH]1 + hydrogen atom ([H]) | 112.9 |
| C-H | CC(C)c1nc2c[c]c(-c3ccccc3)cc2[nH]1 + hydrogen atom ([H]) | 112.8 |
| C-H | CC(C)c1nc2ccc(-c3c[c]ccc3)cc2[nH]1 + hydrogen atom ([H]) | 112.4 |
| C-H | CC(C)c1nc2ccc(-c3[c]cccc3)cc2[nH]1 + hydrogen atom ([H]) | 112.3 |
| C-C | isopropyl radical (C[CH]C) + [c]1nc2ccc(-c3ccccc3)cc2[nH]1 | 107.5 |
| C-H | [CH2]C(C)c1nc2ccc(-c3ccccc3)cc2[nH]1 + hydrogen atom ([H]) | 101.6 |
| N-H | CC(C)C1=Nc2ccc(-c3ccccc3)cc2[N]1 + hydrogen atom ([H]) | 96.2 |
| C-H | C[C](C)c1nc2ccc(-c3ccccc3)cc2[nH]1 + hydrogen atom ([H]) | 84.8 |
| C-C | methyl radical ([CH3]) + C[CH]c1nc2ccc(-c3ccccc3)cc2[nH]1 | 76.1 |

**O=CCOc1cccc(C(=O)O)c1**

| bond | radicals formed | bond dissociation enthalpy (kcal/mol) |
| --- | --- | --- |
| C-H | O=CCOc1cc[c]c(C(=O)O)c1 + hydrogen atom ([H]) | 114.9 |
| C-H | O=CCOc1[c]c(C(=O)O)ccc1 + hydrogen atom ([H]) | 113.7 |
| C-H | O=CCOc1c[c]cc(C(=O)O)c1 + hydrogen atom ([H]) | 113.2 |
| C-H | O=CCOc1[c]ccc(C(=O)O)c1 + hydrogen atom ([H]) | 113.0 |
| O-H | [O]C(=O)c1cccc(OCC=O)c1 + hydrogen atom ([H]) | 109.9 |
| C-O | O=[C]c1cccc(OCC=O)c1 + hydroxyl radical ([OH]) | 109.3 |
| C-C | O=CCOc1c[c]ccc1 + O=[C]O | 106.5 |
| C-O | [O]CC=O + O=C(O)c1c[c]ccc1 | 101.5 |
| C-H | O=[C]COc1cccc(C(=O)O)c1 + hydrogen atom ([H]) | 89.2 |
| C-H | O=C[CH]Oc1cccc(C(=O)O)c1 + hydrogen atom ([H]) | 85.3 |
| C-C | formyl radical ([CH]=O) + [CH2]Oc1cccc(C(=O)O)c1 | 78.8 |
| C-O | [CH2]C=O + [O]c1cccc(C(=O)O)c1 | 58.5 |

**O=CN1CCC(COc2cnn(CO)n2)OC1F**

| bond | radicals formed | bond dissociation enthalpy (kcal/mol) |
| --- | --- | --- |
| C-H | O=CN1CCC(COc2[c]nn(CO)n2)OC1F + hydrogen atom ([H]) | 120.7 |
| C-F | O=CN1[CH]OC(COc2cnn(CO)n2)CC1 + fluorine atom ([F]) | 116.7 |
| C-O | [O]CC1CCN(C=O)C(F)O1 + OCn1n[c]cn1 | 108.3 |
| O-H | [O]Cn1ncc(OCC2CCN(C=O)C(F)O2)n1 + hydrogen atom ([H]) | 107.0 |
| C-H | O=CN1CCC(COc2cnn(CO)n2)O[C]1F + hydrogen atom ([H]) | 102.6 |
| C-H | O=CN1C[CH]C(COc2cnn(CO)n2)OC1F + hydrogen atom ([H]) | 101.9 |
| C-H | O=CN1CCC([CH]Oc2cnn(CO)n2)OC1F + hydrogen atom ([H]) | 99.2 |
| C-H | O=CN1CC[C](COc2cnn(CO)n2)OC1F + hydrogen atom ([H]) | 98.1 |
| C-N | formyl radical ([CH]=O) + OCn1ncc(OCC2CC[N]C(F)O2)n1 | 96.3 |
| C-H | O=CN1[CH]CC(COc2cnn(CO)n2)OC1F + hydrogen atom ([H]) | 94.9 |
| C-H | O=[C]N1CCC(COc2cnn(CO)n2)OC1F + hydrogen atom ([H]) | 94.4 |
| C-H | O=CN1CCC(COc2cnn([CH]O)n2)OC1F + hydrogen atom ([H]) | 94.4 |
| C-O | [CH2]n1ncc(OCC2CCN(C=O)C(F)O2)n1 + hydroxyl radical ([OH]) | 89.5 |
| C-C | O=CN1CC[CH]OC1F + [CH2]Oc1cnn(CO)n1 | 88.9 |
| C-N | O=CN1CCC(COC2=N[N]N=C2)OC1F + [CH2]O | 87.1 |
| C-O | [CH2]C1CCN(C=O)C(F)O1 + [O]c1cnn(CO)n1 | 68.6 |